## Proton affinities of COc1c[nH]c2cc(C3CC3)ccc12 (computed, gas phase, 298.15 K, ±0.6 kcal/mol)

| ion formed | atom | proton affinity (kcal/mol) |
| --- | --- | --- |
| C[OH+]c1c[nH]c2cc(C3CC3)ccc12 | O | 192.7 |